**Bond strengths (calculated, isolated molecules, 298.15 K, from a machine-learned potential, ±0.5 kcal/mol)**

C=CCN(C)C=COc1ccccc1:

bond	radicals formed	bond dissociation enthalpy (kcal/mol)
C-C	vinyl radical, [CH]=C + [CH2]N(C)C=COc1ccccc1	91.4
C-N	allyl radical, [CH2]C=C + C[N]C=COc1ccccc1	49.9
C-N	C=CC[N]C=COc1ccccc1 + methyl radical, [CH3]	64.1
C-N	C=CC[N]C + [CH]=COc1ccccc1	95.7
C-O	[CH]=CN(C)CC=C + phenoxy radical, [O]c1ccccc1	77.5
C-O	C=CCN(C)C=C[O] + phenyl radical, [c]1ccccc1	63.4
C-H	[CH]=CCN(C)C=COc1ccccc1 + hydrogen atom, [H]	110.8
C-H	C=[C]CN(C)C=COc1ccccc1 + hydrogen atom, [H]	108.2
C-H	C=C[CH]N(C)C=COc1ccccc1 + hydrogen atom, [H]	80.6
C-H	[CH2]N(C=COc1ccccc1)CC=C + hydrogen atom, [H]	91.2
C-H	C=CCN(C)[C]=COc1ccccc1 + hydrogen atom, [H]	104.9
C-H	C=CCN(C)C=[C]Oc1ccccc1 + hydrogen atom, [H]	108.3
C-H	C=CCN(C)C=COc1[c]cccc1 + hydrogen atom, [H]	113.1
C-H	C=CCN(C)C=COc1c[c]ccc1 + hydrogen atom, [H]	112.4
C-H	C=CCN(C)C=COc1cc[c]cc1 + hydrogen atom, [H]	113.7

C=CN(C)CB(O)O:

bond	radicals formed	bond dissociation enthalpy (kcal/mol)
C-N	vinyl radical, [CH]=C + C[N]CB(O)O	94.3
C-N	C=C[N]CB(O)O + methyl radical, [CH3]	67.6
C-N	C=C[N]C + [CH2]B(O)O	65.9
C-B	[CH2]N(C)C=C + O[B]O	94.3
B-O	C=CN(C)C[B]O + hydroxyl radical, [OH]	150.9
C-H	[CH]=CN(C)CB(O)O + hydrogen atom, [H]	113.3
C-H	C=[C]N(C)CB(O)O + hydrogen atom, [H]	107.4
C-H	[CH2]N(C=C)CB(O)O + hydrogen atom, [H]	90.5
C-H	C=CN(C)[CH]B(O)O + hydrogen atom, [H]	82.6
O-H	C=CN(C)CB([O])O + hydrogen atom, [H]	105.9

C=CN(C)CC(=C)C:

bond	radicals formed	bond dissociation enthalpy (kcal/mol)
C-N	vinyl radical, [CH]=C + C=C(C)C[N]C	96.4
C-N	C=C[N]CC(=C)C + methyl radical, [CH3]	69.9
C-N	C=C[N]C + [CH2]C(=C)C	57.3
C-C	[CH2]N(C)C=C + C=[C]C	89.4
C-C	C=[C]CN(C)C=C + methyl radical, [CH3]	99.6
C-H	[CH]=CN(C)CC(=C)C + hydrogen atom, [H]	114.1
C-H	C=[C]N(C)CC(=C)C + hydrogen atom, [H]	106.7
C-H	[CH2]N(C=C)CC(=C)C + hydrogen atom, [H]	91.4
C-H	C=CN(C)[CH]C(=C)C + hydrogen atom, [H]	82.4
C-H	[CH]=C(C)CN(C)C=C + hydrogen atom, [H]	112.0
C-H	[CH2]C(=C)CN(C)C=C + hydrogen atom, [H]	89.2